## Conformers (computed, gas phase, atoms numbered as in the SMILES, hydrogens last, ±0.4 kJ/mol)

### CCO[C@@H]1CCC[C@H]2CCSC[C@H]2CC1

conformer,shape,relative energy (kJ/mol)
1,C1-C2-O3-C4 -128°; C2-O3-C4-C5 -162°; C7 on C8 axial; C14 on C13 equatorial,0.00
2,C1-C2-O3-C4 177°; C2-O3-C4-C5 -79°,11.38
3,C1-C2-O3-C4 85°; C2-O3-C4-C5 -150°; C7 on C8 axial; C14 on C13 equatorial,12.20
4,C1-C2-O3-C4 178°; C2-O3-C4-C5 -84°,12.34
5,C1-C2-O3-C4 -179°; C2-O3-C4-C5 -151°,12.54

### Cc1ccc([C@@H]2C[C@@H]2/C=C\O)cc1

conformer,shape,relative energy (kJ/mol)
1,C4-C5-C6-C7 -31°; C7-C8-C9-C10 57°; C9-C10-O11-H25 -2°,0.00
2,C4-C5-C6-C7 -40°; C7-C8-C9-C10 -166°; C9-C10-O11-H25 2°,3.48
3,C4-C5-C6-C7 144°; C7-C8-C9-C10 145°; C9-C10-O11-H25 -178°,4.26
4,C4-C5-C6-C7 -37°; C7-C8-C9-C10 147°; C9-C10-O11-H25 179°,4.33